Isomers (computed, gas phase, 298.15 K)

C12H16N2O (±0.2 kcal/mol)

isomer,enthalpy above the lowest of these (kcal/mol)
C=C[C@@H](N/C=C/COC)c1ccncc1,0.3
C=C[C@@H](N/C=C\COC)c1ccncc1,0.0

C6H4N6OS (±0.2 kcal/mol)

isomer,enthalpy above the lowest of these (kcal/mol)
C(=N/[C@@H]1Oc2nnsc21)/c1nnc[nH]1,3.9
C(=N\[C@@H]1Oc2nnsc21)/c1nnc[nH]1,0.0

C7H10BN3O2 (±0.6 kcal/mol)

isomer,enthalpy above the lowest of these (kcal/mol)
OB(O)[C@@H]1CNc2nccnc2C1,0.0
C=COB(O)c1nncc(C)c1N,36.7

C15H25F3N2O2Si (±0.3 kcal/mol)

isomer,enthalpy above the lowest of these (kcal/mol)
CCOc1ncccc1[C@@H](C)[C@H](N)[Si](C)(C)CCOC(F)(F)F,0.0
CCOc1ncccc1[C@@H](C)[C@@H](N)[Si](C)(C)CCOC(F)(F)F,0.0

C15H29BrClN2O3PS (±0.3 kcal/mol)

isomer,enthalpy above the lowest of these (kcal/mol)
C[P@@](CS(C)(=O)=O)[C@@H]1C[C@@H](N(CBr)[C@@H]2CCCCN2)C[C@H](O)[C@H]1Cl,0.0
C[P@@](CS(C)(=O)=O)[C@@H]1C[C@H](N(CBr)[C@H]2CCCCN2)C[C@@H](O)[C@@H]1Cl,0.0
C[P@@](CS(C)(=O)=O)[C@H]1C[C@@H](N(CBr)[C@@H]2CCCCN2)C[C@@H](O)[C@H]1Cl,1.6

C12H19N4OP (±0.3 kcal/mol)

isomer,enthalpy above the lowest of these (kcal/mol)
CP(C)[C@@H]1CCC[C@@H]1NC(=O)Nc1ccncn1,1.9
CP(C)[C@@H]1CCC[C@H]1NC(=O)Nc1ccncn1,0.0

C15H21N3O2S2 (±0.9 kcal/mol)

isomer,enthalpy above the lowest of these (kcal/mol)
NC[C@@]12CCCS[C@@]1(NC(=O)c1cnco1)[C@@H]1CCC[C@@H]1S2,0.0
CCO[C@@H]1CC[C@@](CNc2cnsc2)(OCC)c2scnc21,23.7
O=C([C@@H]1CCc2snnc2OC1)[C@]12NCCCC[C@H]1CCS2,31.8
O=S(=O)(c1ccncn1)[C@@H]1CCC[C@]23CCCN[C@@H]2CS[C@H]13,11.1
O=S(=O)(C1CC1)[C@@H]1C[C@H]2CSc3nnccc3C[C@H]2CCN1,54.9

C8H9F3O3 (±0.2 kcal/mol)

isomer,enthalpy above the lowest of these (kcal/mol)
O=C(O)[C@@H]1C[C@H](C(F)(F)F)CCC1=O,0.0
O=C(O)[C@@H]1C[C@@H](C(F)(F)F)CCC1=O,0.0